## Bonds broken and formed, computed (isolated molecules, 298.15 K, bond dissociation enthalpies in kcal/mol, ±0.5 kcal/mol)

N#Cc1ncc(O)cn1 + ClCl → Cl + N#Cc1ncc(O)c(Cl)n1; broken H-C in N#Cc1ncc(O)cn1 106.7, Cl-Cl in ClCl 57.8; formed H-Cl in Cl 103.0, C-Cl in N#Cc1ncc(O)c(Cl)n1 92.9; ΔH 164.5 - 195.9 = -31.4 kcal/mol

N#Cc1ncc(S)cn1 + O → N#CO + Sc1cncnc1; broken C-C in N#Cc1ncc(S)cn1 125.7, O-H in O 118.6; formed C-O in N#CO 117.6, C-H in Sc1cncnc1 109.7; ΔH 244.3 - 227.3 = 17.0 kcal/mol